# Conformers (computed, isolated molecules, atoms numbered as in the SMILES, hydrogens last, ±0.1 kcal/mol)

## O=C(O)CC(=O)O/N=C/c1ccco1

conformer,shape,relative energy (kcal/mol)
1,O1-C2-O3-H15 2°; O1-C2-C4-C5 -148°; C2-C4-C5-O6 -123°; C4-C5-O7-N8 -4°; C5-O7-N8-C9 -178°,0.00
2,O1-C2-O3-H15 -180°; O1-C2-C4-C5 179°; C2-C4-C5-O6 0°; C4-C5-O7-N8 0°; C5-O7-N8-C9 -179°; hydrogen bond O3-H···O6 1.73 Å,0.41
3,O1-C2-O3-H15 -180°; O1-C2-C4-C5 -180°; C2-C4-C5-O6 -1°; C4-C5-O7-N8 180°; C5-O7-N8-C9 -180°; hydrogen bond O3-H···O6 1.75 Å,0.43
4,O1-C2-O3-H15 -180°; O1-C2-C4-C5 180°; C2-C4-C5-O6 0°; C4-C5-O7-N8 1°; C5-O7-N8-C9 -180°; hydrogen bond O3-H···O6 1.73 Å,0.59
5,O1-C2-O3-H15 2°; O1-C2-C4-C5 -157°; C2-C4-C5-O6 -119°; C4-C5-O7-N8 -2°; C5-O7-N8-C9 -178°,0.66

## O=C(O)C/C=N/OC(=O)CC(=O)O

conformer,shape,relative energy (kcal/mol)
1,O1-C2-O3-H14 0°; O1-C2-C4-C5 3°; C2-C4-C5-N6 129°; C5-N6-O7-C8 -178°; N6-O7-C8-O9 2°; hydrogen bond O13-H···O9 1.78 Å,0.00
2,O1-C2-O3-H14 0°; O1-C2-C4-C5 -3°; C2-C4-C5-N6 -127°; C5-N6-O7-C8 177°; N6-O7-C8-O9 -180°,0.21
3,O1-C2-O3-H14 1°; O1-C2-C4-C5 -138°; C2-C4-C5-N6 116°; C5-N6-O7-C8 172°; N6-O7-C8-O9 179°,0.87
4,O1-C2-O3-H14 0°; O1-C2-C4-C5 -8°; C2-C4-C5-N6 -127°; C5-N6-O7-C8 -172°; N6-O7-C8-O9 3°,1.03
5,O1-C2-O3-H14 0°; O1-C2-C4-C5 -11°; C2-C4-C5-N6 -133°; C5-N6-O7-C8 -179°; N6-O7-C8-O9 -4°,1.06

## O=C(O)C/C=N/OC(=O)CC(F)F

conformer,shape,relative energy (kcal/mol)
1,O1-C2-O3-H14 0°; O1-C2-C4-C5 -4°; C2-C4-C5-N6 -128°; C5-N6-O7-C8 179°; N6-O7-C8-O9 -2°,0.00
2,O1-C2-O3-H14 0°; O1-C2-C4-C5 -6°; C2-C4-C5-N6 -129°; C5-N6-O7-C8 -175°; N6-O7-C8-O9 3°,0.11
3,O1-C2-O3-H14 0°; O1-C2-C4-C5 -8°; C2-C4-C5-N6 -130°; C5-N6-O7-C8 -173°; N6-O7-C8-O9 2°,0.17
4,O1-C2-O3-H14 0°; O1-C2-C4-C5 3°; C2-C4-C5-N6 127°; C5-N6-O7-C8 178°; N6-O7-C8-O9 -178°,0.52
5,O1-C2-O3-H14 0°; O1-C2-C4-C5 148°; C2-C4-C5-N6 -118°; C5-N6-O7-C8 -163°; N6-O7-C8-O9 6°,1.20

## O=C(O)C/C=N\OC(=O)CC(F)F

conformer,shape,relative energy (kcal/mol)
1,O1-C2-O3-H14 0°; O1-C2-C4-C5 0°; C2-C4-C5-N6 -177°; C5-N6-O7-C8 171°; N6-O7-C8-O9 -4°,0.00
2,O1-C2-O3-H14 0°; O1-C2-C4-C5 0°; C2-C4-C5-N6 177°; C5-N6-O7-C8 -170°; N6-O7-C8-O9 5°,0.01
3,O1-C2-O3-H14 0°; O1-C2-C4-C5 3°; C2-C4-C5-N6 178°; C5-N6-O7-C8 -167°; N6-O7-C8-O9 6°,0.04
4,O1-C2-O3-H14 1°; O1-C2-C4-C5 -129°; C2-C4-C5-N6 100°; C5-N6-O7-C8 170°; N6-O7-C8-O9 -6°,1.82

## O=C(O)C/C=N/OC(=O)CC1CCC1

conformer,shape,relative energy (kcal/mol)
1,O1-C2-O3-H15 0°; O1-C2-C4-C5 6°; C2-C4-C5-N6 128°; C5-N6-O7-C8 179°; N6-O7-C8-O9 0°,0.00
2,O1-C2-O3-H15 0°; O1-C2-C4-C5 -6°; C2-C4-C5-N6 -128°; C5-N6-O7-C8 -177°; N6-O7-C8-O9 -1°,0.01
3,O1-C2-O3-H15 0°; O1-C2-C4-C5 7°; C2-C4-C5-N6 129°; C5-N6-O7-C8 170°; N6-O7-C8-O9 -5°,0.04
4,O1-C2-O3-H15 0°; O1-C2-C4-C5 -8°; C2-C4-C5-N6 -129°; C5-N6-O7-C8 180°; N6-O7-C8-O9 180°,0.41
5,O1-C2-O3-H15 0°; O1-C2-C4-C5 -2°; C2-C4-C5-N6 -124°; C5-N6-O7-C8 -173°; N6-O7-C8-O9 -179°,0.45

## O=C(O)C/C=N/OC(=O)CCCO

conformer,shape,relative energy (kcal/mol)
1,O1-C2-O3-H14 0°; O1-C2-C4-C5 -7°; C2-C4-C5-N6 -130°; C5-N6-O7-C8 -180°; N6-O7-C8-O9 -1°; hydrogen bond O13-H···O9 2.20 Å,0.00
2,O1-C2-O3-H14 0°; O1-C2-C4-C5 -7°; C2-C4-C5-N6 -129°; C5-N6-O7-C8 -173°; N6-O7-C8-O9 2°; hydrogen bond O13-H···O9 2.27 Å,0.01
3,O1-C2-O3-H14 0°; O1-C2-C4-C5 6°; C2-C4-C5-N6 130°; C5-N6-O7-C8 -176°; N6-O7-C8-O9 2°,0.43
4,O1-C2-O3-H14 -1°; O1-C2-C4-C5 145°; C2-C4-C5-N6 -119°; C5-N6-O7-C8 -163°; N6-O7-C8-O9 7°,0.99
5,O1-C2-O3-H14 0°; O1-C2-C4-C5 -6°; C2-C4-C5-N6 -128°; C5-N6-O7-C8 -177°; N6-O7-C8-O9 1°,1.17